Calculated bond dissociation enthalpies (gas phase, 298.15 K, ±1.9 kJ/mol)

CC(=O)OCC=C=O

| bond | radicals formed | bond dissociation enthalpy (kJ/mol) |
| --- | --- | --- |
| C-C | methyl radical, [CH3] + O=[C]OCC=C=O | 394.1 |
| C-O | acetyl radical, C[C]=O + [O]CC=C=O | 424.4 |
| C-O | CC([O])=O + [CH2]C=C=O | 329.1 |
| C-C | [CH2]OC(C)=O + [CH]=C=O | 388.8 |
| C-H | [CH2]C(=O)OCC=C=O + hydrogen atom, [H] | 412.1 |
| C-H | CC(=O)O[CH]C=C=O + hydrogen atom, [H] | 386.5 |
| C-H | CC(=O)OC[C]=C=O + hydrogen atom, [H] | 433.6 |

CC(C)(C)CC=C=O

| bond | radicals formed | bond dissociation enthalpy (kJ/mol) |
| --- | --- | --- |
| C-C | methyl radical, [CH3] + C[C](C)CC=C=O | 367.5 |
| C-C | tert-butyl radical, C[C](C)C + [CH2]C=C=O | 318.2 |
| C-C | [CH2]C(C)(C)C + [CH]=C=O | 389.5 |
| C-H | [CH2]C(C)(C)CC=C=O + hydrogen atom, [H] | 428.1 |
| C-H | CC(C)(C)[CH]C=C=O + hydrogen atom, [H] | 379.2 |
| C-H | CC(C)(C)C[C]=C=O + hydrogen atom, [H] | 418.8 |